Bond dissociation enthalpies (calculated, gas phase, 298.15 K, some bonds left out, machine-learned potential, ±0.5 kcal/mol)

CS(=O)C(O)CC(=O)CC1CCC1

{"bond": "C-H", "radicals_formed": "[CH2]S(=O)C(O)CC(=O)CC1CCC1 + hydrogen atom ([H])", "bond_dissociation_enthalpy_kcal_per_mol": 101.5}
{"bond": "C-H", "radicals_formed": "CS(=O)C(O)CC(=O)CC1[CH]CC1 + hydrogen atom ([H])", "bond_dissociation_enthalpy_kcal_per_mol": 100.7}
{"bond": "C-H", "radicals_formed": "CS(=O)C(O)CC(=O)CC1C[CH]C1 + hydrogen atom ([H])", "bond_dissociation_enthalpy_kcal_per_mol": 99.9}
{"bond": "C-O", "radicals_formed": "CS(=O)[CH]CC(=O)CC1CCC1 + hydroxyl radical ([OH])", "bond_dissociation_enthalpy_kcal_per_mol": 97.5}
{"bond": "C-H", "radicals_formed": "CS(=O)C(O)CC(=O)C[C]1CCC1 + hydrogen atom ([H])", "bond_dissociation_enthalpy_kcal_per_mol": 96.3}
{"bond": "C-H", "radicals_formed": "CS(=O)[C](O)CC(=O)CC1CCC1 + hydrogen atom ([H])", "bond_dissociation_enthalpy_kcal_per_mol": 92.9}
{"bond": "C-H", "radicals_formed": "CS(=O)C(O)[CH]C(=O)CC1CCC1 + hydrogen atom ([H])", "bond_dissociation_enthalpy_kcal_per_mol": 92.6}
{"bond": "C-H", "radicals_formed": "CS(=O)C(O)CC(=O)[CH]C1CCC1 + hydrogen atom ([H])", "bond_dissociation_enthalpy_kcal_per_mol": 90.9}
{"bond": "C-C", "radicals_formed": "[CH2]C(=O)CC(O)S(C)=O + [CH]1CCC1", "bond_dissociation_enthalpy_kcal_per_mol": 85.2}
{"bond": "C-C", "radicals_formed": "CS(=O)C(O)C[C]=O + [CH2]C1CCC1", "bond_dissociation_enthalpy_kcal_per_mol": 84.9}
{"bond": "C-C", "radicals_formed": "[CH2]C(O)S(C)=O + O=[C]CC1CCC1", "bond_dissociation_enthalpy_kcal_per_mol": 84.7}
{"bond": "C-C", "radicals_formed": "CS(=O)[CH]O + [CH2]C(=O)CC1CCC1", "bond_dissociation_enthalpy_kcal_per_mol": 81.1}
{"bond": "C-S", "radicals_formed": "methyl radical ([CH3]) + O=[S]C(O)CC(=O)CC1CCC1", "bond_dissociation_enthalpy_kcal_per_mol": 56.0}
{"bond": "C-S", "radicals_formed": "C[S]=O + O=C(C[CH]O)CC1CCC1", "bond_dissociation_enthalpy_kcal_per_mol": 52.6}

CS(=O)C(O)CC(=O)Cc1ccc(Cl)cc1

{"bond": "C-H", "radicals_formed": "CS(=O)C(O)CC(=O)Cc1c[c]c(Cl)cc1 + hydrogen atom ([H])", "bond_dissociation_enthalpy_kcal_per_mol": 114.3}
{"bond": "C-H", "radicals_formed": "CS(=O)C(O)CC(=O)Cc1[c]cc(Cl)cc1 + hydrogen atom ([H])", "bond_dissociation_enthalpy_kcal_per_mol": 112.9}
{"bond": "C-H", "radicals_formed": "[CH2]S(=O)C(O)CC(=O)Cc1ccc(Cl)cc1 + hydrogen atom ([H])", "bond_dissociation_enthalpy_kcal_per_mol": 102.1}
{"bond": "C-C", "radicals_formed": "[CH2]C(=O)CC(O)S(C)=O + Clc1cc[c]cc1", "bond_dissociation_enthalpy_kcal_per_mol": 97.5}
{"bond": "C-Cl", "radicals_formed": "CS(=O)C(O)CC(=O)Cc1cc[c]cc1 + chlorine atom ([Cl])", "bond_dissociation_enthalpy_kcal_per_mol": 97.0}
{"bond": "C-O", "radicals_formed": "CS(=O)[CH]CC(=O)Cc1ccc(Cl)cc1 + hydroxyl radical ([OH])", "bond_dissociation_enthalpy_kcal_per_mol": 95.8}
{"bond": "C-H", "radicals_formed": "CS(=O)[C](O)CC(=O)Cc1ccc(Cl)cc1 + hydrogen atom ([H])", "bond_dissociation_enthalpy_kcal_per_mol": 92.8}
{"bond": "C-H", "radicals_formed": "CS(=O)C(O)[CH]C(=O)Cc1ccc(Cl)cc1 + hydrogen atom ([H])", "bond_dissociation_enthalpy_kcal_per_mol": 90.7}
{"bond": "C-C", "radicals_formed": "[CH2]C(O)S(C)=O + O=[C]Cc1ccc(Cl)cc1", "bond_dissociation_enthalpy_kcal_per_mol": 85.3}
{"bond": "C-H", "radicals_formed": "CS(=O)C(O)CC(=O)[CH]c1ccc(Cl)cc1 + hydrogen atom ([H])", "bond_dissociation_enthalpy_kcal_per_mol": 83.2}
{"bond": "C-C", "radicals_formed": "CS(=O)[CH]O + [CH2]C(=O)Cc1ccc(Cl)cc1", "bond_dissociation_enthalpy_kcal_per_mol": 81.1}
{"bond": "C-C", "radicals_formed": "CS(=O)C(O)C[C]=O + [CH2]c1ccc(Cl)cc1", "bond_dissociation_enthalpy_kcal_per_mol": 72.8}
{"bond": "C-S", "radicals_formed": "methyl radical ([CH3]) + O=[S]C(O)CC(=O)Cc1ccc(Cl)cc1", "bond_dissociation_enthalpy_kcal_per_mol": 56.1}
{"bond": "C-S", "radicals_formed": "C[S]=O + O=C(C[CH]O)Cc1ccc(Cl)cc1", "bond_dissociation_enthalpy_kcal_per_mol": 52.3}

CS(=O)CC(=O)CC(N)O

{"bond": "O-H", "radicals_formed": "CS(=O)CC(=O)CC(N)[O] + hydrogen atom ([H])", "bond_dissociation_enthalpy_kcal_per_mol": 108.8}
{"bond": "N-H", "radicals_formed": "CS(=O)CC(=O)CC([NH])O + hydrogen atom ([H])", "bond_dissociation_enthalpy_kcal_per_mol": 103.1}
{"bond": "C-H", "radicals_formed": "[CH2]S(=O)CC(=O)CC(N)O + hydrogen atom ([H])", "bond_dissociation_enthalpy_kcal_per_mol": 102.7}
{"bond": "C-O", "radicals_formed": "CS(=O)CC(=O)C[CH]N + hydroxyl radical ([OH])", "bond_dissociation_enthalpy_kcal_per_mol": 96.3}
{"bond": "C-H", "radicals_formed": "CS(=O)[CH]C(=O)CC(N)O + hydrogen atom ([H])", "bond_dissociation_enthalpy_kcal_per_mol": 95.7}
{"bond": "C-H", "radicals_formed": "CS(=O)CC(=O)[CH]C(N)O + hydrogen atom ([H])", "bond_dissociation_enthalpy_kcal_per_mol": 93.6}
{"bond": "C-H", "radicals_formed": "CS(=O)CC(=O)C[C](N)O + hydrogen atom ([H])", "bond_dissociation_enthalpy_kcal_per_mol": 92.6}
{"bond": "C-C", "radicals_formed": "CS(=O)C[C]=O + [CH2]C(N)O", "bond_dissociation_enthalpy_kcal_per_mol": 90.2}
{"bond": "C-N", "radicals_formed": "CS(=O)CC(=O)C[CH]O + amino radical ([NH2])", "bond_dissociation_enthalpy_kcal_per_mol": 86.8}
{"bond": "C-C", "radicals_formed": "[CH2]S(C)=O + NC(O)C[C]=O", "bond_dissociation_enthalpy_kcal_per_mol": 86.2}
{"bond": "C-C", "radicals_formed": "[CH2]C(=O)CS(C)=O + N[CH]O", "bond_dissociation_enthalpy_kcal_per_mol": 84.2}
{"bond": "C-S", "radicals_formed": "methyl radical ([CH3]) + NC(O)CC(=O)C[S]=O", "bond_dissociation_enthalpy_kcal_per_mol": 57.1}
{"bond": "C-S", "radicals_formed": "C[S]=O + [CH2]C(=O)CC(N)O", "bond_dissociation_enthalpy_kcal_per_mol": 49.2}

CSC(O)CC(=O)CCN

{"bond": "O-H", "radicals_formed": "CSC([O])CC(=O)CCN + hydrogen atom ([H])", "bond_dissociation_enthalpy_kcal_per_mol": 104.6}
{"bond": "N-H", "radicals_formed": "CSC(O)CC(=O)CC[NH] + hydrogen atom ([H])", "bond_dissociation_enthalpy_kcal_per_mol": 101.6}
{"bond": "C-H", "radicals_formed": "[CH2]SC(O)CC(=O)CCN + hydrogen atom ([H])", "bond_dissociation_enthalpy_kcal_per_mol": 94.7}
{"bond": "C-H", "radicals_formed": "CSC(O)CC(=O)[CH]CN + hydrogen atom ([H])", "bond_dissociation_enthalpy_kcal_per_mol": 94.1}
{"bond": "C-H", "radicals_formed": "CSC(O)CC(=O)C[CH]N + hydrogen atom ([H])", "bond_dissociation_enthalpy_kcal_per_mol": 93.9}
{"bond": "C-O", "radicals_formed": "CS[CH]CC(=O)CCN + hydroxyl radical ([OH])", "bond_dissociation_enthalpy_kcal_per_mol": 92.6}
{"bond": "C-H", "radicals_formed": "CS[C](O)CC(=O)CCN + hydrogen atom ([H])", "bond_dissociation_enthalpy_kcal_per_mol": 92.2}
{"bond": "C-H", "radicals_formed": "CSC(O)[CH]C(=O)CCN + hydrogen atom ([H])", "bond_dissociation_enthalpy_kcal_per_mol": 91.8}
{"bond": "C-C", "radicals_formed": "CSC(O)C[C]=O + [CH2]CN", "bond_dissociation_enthalpy_kcal_per_mol": 87.3}
{"bond": "C-N", "radicals_formed": "[CH2]CC(=O)CC(O)SC + amino radical ([NH2])", "bond_dissociation_enthalpy_kcal_per_mol": 86.9}
{"bond": "C-C", "radicals_formed": "[CH2]C(O)SC + NCC[C]=O", "bond_dissociation_enthalpy_kcal_per_mol": 85.3}
{"bond": "C-C", "radicals_formed": "CS[CH]O + [CH2]C(=O)CCN", "bond_dissociation_enthalpy_kcal_per_mol": 80.0}
{"bond": "C-C", "radicals_formed": "[CH2]C(=O)CC(O)SC + [CH2]N", "bond_dissociation_enthalpy_kcal_per_mol": 78.3}
{"bond": "C-S", "radicals_formed": "methyl radical ([CH3]) + NCCC(=O)CC(O)[S]", "bond_dissociation_enthalpy_kcal_per_mol": 75.0}
{"bond": "C-S", "radicals_formed": "C[S] + NCCC(=O)C[CH]O", "bond_dissociation_enthalpy_kcal_per_mol": 69.9}

CSC(O)CC(=O)CS(C)=O

{"bond": "O-H", "radicals_formed": "CSC([O])CC(=O)CS(C)=O + hydrogen atom ([H])", "bond_dissociation_enthalpy_kcal_per_mol": 105.3}
{"bond": "C-H", "radicals_formed": "[CH2]S(=O)CC(=O)CC(O)SC + hydrogen atom ([H])", "bond_dissociation_enthalpy_kcal_per_mol": 101.2}
{"bond": "C-H", "radicals_formed": "[CH2]SC(O)CC(=O)CS(C)=O + hydrogen atom ([H])", "bond_dissociation_enthalpy_kcal_per_mol": 95.6}
{"bond": "C-H", "radicals_formed": "CSC(O)CC(=O)[CH]S(C)=O + hydrogen atom ([H])", "bond_dissociation_enthalpy_kcal_per_mol": 95.4}
{"bond": "C-H", "radicals_formed": "CS[C](O)CC(=O)CS(C)=O + hydrogen atom ([H])", "bond_dissociation_enthalpy_kcal_per_mol": 92.2}
{"bond": "C-H", "radicals_formed": "CSC(O)[CH]C(=O)CS(C)=O + hydrogen atom ([H])", "bond_dissociation_enthalpy_kcal_per_mol": 92.2}
{"bond": "C-O", "radicals_formed": "CS[CH]CC(=O)CS(C)=O + hydroxyl radical ([OH])", "bond_dissociation_enthalpy_kcal_per_mol": 91.4}
{"bond": "C-C", "radicals_formed": "[CH2]C(O)SC + CS(=O)C[C]=O", "bond_dissociation_enthalpy_kcal_per_mol": 87.5}
{"bond": "C-C", "radicals_formed": "CSC(O)C[C]=O + [CH2]S(C)=O", "bond_dissociation_enthalpy_kcal_per_mol": 86.0}
{"bond": "C-C", "radicals_formed": "CS[CH]O + [CH2]C(=O)CS(C)=O", "bond_dissociation_enthalpy_kcal_per_mol": 80.1}
{"bond": "C-S", "radicals_formed": "methyl radical ([CH3]) + CS(=O)CC(=O)CC(O)[S]", "bond_dissociation_enthalpy_kcal_per_mol": 76.0}
{"bond": "C-S", "radicals_formed": "C[S] + CS(=O)CC(=O)C[CH]O", "bond_dissociation_enthalpy_kcal_per_mol": 67.7}
{"bond": "C-S", "radicals_formed": "CSC(O)CC(=O)C[S]=O + methyl radical ([CH3])", "bond_dissociation_enthalpy_kcal_per_mol": 56.7}
{"bond": "C-S", "radicals_formed": "[CH2]C(=O)CC(O)SC + C[S]=O", "bond_dissociation_enthalpy_kcal_per_mol": 49.0}

CSCC(=O)CC(O)C#N

{"bond": "C-C", "radicals_formed": "CSCC(=O)C[CH]O + [C]#N", "bond_dissociation_enthalpy_kcal_per_mol": 112.0}
{"bond": "O-H", "radicals_formed": "CSCC(=O)CC([O])C#N + hydrogen atom ([H])", "bond_dissociation_enthalpy_kcal_per_mol": 108.5}
{"bond": "C-H", "radicals_formed": "CSCC(=O)[CH]C(O)C#N + hydrogen atom ([H])", "bond_dissociation_enthalpy_kcal_per_mol": 94.8}
{"bond": "C-H", "radicals_formed": "[CH2]SCC(=O)CC(O)C#N + hydrogen atom ([H])", "bond_dissociation_enthalpy_kcal_per_mol": 94.6}
{"bond": "C-C", "radicals_formed": "CSC[C]=O + [CH2]C(O)C#N", "bond_dissociation_enthalpy_kcal_per_mol": 87.5}
{"bond": "C-O", "radicals_formed": "CSCC(=O)C[CH]C#N + hydroxyl radical ([OH])", "bond_dissociation_enthalpy_kcal_per_mol": 86.0}
{"bond": "C-H", "radicals_formed": "CSCC(=O)C[C](O)C#N + hydrogen atom ([H])", "bond_dissociation_enthalpy_kcal_per_mol": 85.6}
{"bond": "C-H", "radicals_formed": "CS[CH]C(=O)CC(O)C#N + hydrogen atom ([H])", "bond_dissociation_enthalpy_kcal_per_mol": 82.9}
{"bond": "C-C", "radicals_formed": "[CH2]SC + N#CC(O)C[C]=O", "bond_dissociation_enthalpy_kcal_per_mol": 79.1}
{"bond": "C-S", "radicals_formed": "methyl radical ([CH3]) + N#CC(O)CC(=O)C[S]", "bond_dissociation_enthalpy_kcal_per_mol": 75.6}
{"bond": "C-C", "radicals_formed": "[CH2]C(=O)CSC + N#C[CH]O", "bond_dissociation_enthalpy_kcal_per_mol": 73.6}
{"bond": "C-S", "radicals_formed": "C[S] + [CH2]C(=O)CC(O)C#N", "bond_dissociation_enthalpy_kcal_per_mol": 67.5}